Isomers (calculated, gas phase, 298.15 K, ±0.011 eV)

C5H9NO

isomer: relative enthalpy (eV)
- CC/C=N\CC=O: 0.141
- CC/C=N/CC=O: 0.000

C15H15NO

- COc1ccc(/C=C\c2ccc(N)cc2)cc1: 0.130
- COc1ccc(/C=C/c2ccc(N)cc2)cc1: 0.000

C3H5ClF2

- FCC(Cl)CF: 0.465
- FC[C@@H](F)CCl: 0.412
- FCC[C@@H](F)Cl: 0.325
- FC(F)CCCl: 0.008
- C[C@@H](Cl)C(F)F: 0.000

C10H9ClO

- C=C[C@@H]1O[C@@H]1c1ccc(Cl)cc1: 0.070
- C=C[C@@H]1O[C@H]1c1ccc(Cl)cc1: 0.000